# Proton affinities, computed (gas phase, 298.15 K, ±0.5 kcal/mol)

## CC(C)C1C=CNC=C1

ion formed,atom,proton affinity (kcal/mol)
CC(C)C1C=C[NH2+]C=C1,N,210.1

## CC1C=CNC=C1

ion formed,atom,proton affinity (kcal/mol)
CC1C=C[NH2+]C=C1,N,209.3

## CCC1C=CNC=C1

ion formed,atom,proton affinity (kcal/mol)
CCC1C=C[NH2+]C=C1,N,209.7